Heats of reaction, calculated (isolated molecules, 298.15 K, ±3 kJ/mol)

reaction	ΔH (kJ/mol)
COC1CC1C=COC(F)(F)F + Cl -> COC1CC1C(Cl)COC(F)(F)F	-58.9